# Reaction energies, calculated (isolated molecules, 298.15 K, ±0.04 eV)

reaction: type, reaction enthalpy (eV), ΔG (eV), log10 K
Nc1ccc(BCCF)cc1 + chlorine (ClCl) = Nc1ccc(BC(Cl)CF)cc1 + hydrogen chloride (Cl): chlorination of a saturated carbon, -1.223, -1.181, 20.0
Nc1ccc(BCOC(F)(F)F)cc1 + nitric acid (O[N+](=O)[O-]) = Nc1ccc(BCOC(F)(F)F)cc1[N+](=O)[O-] + water (O): nitration of the aromatic ring with nitric acid, -1.324, -1.265, 21.4